Bonds broken and formed, computed (isolated molecules, 298.15 K, bond dissociation enthalpies in kJ/mol, machine-learned potential, ±2 kJ/mol):

CN(C)CC(N)CF + Cl (hydrogen chloride) -> NC(CF)CCl + CNC (dimethylamine)
Broken: C-N in CN(C)CC(N)CF 333.8, Cl-H in Cl (hydrogen chloride) 431.1
Formed: C-Cl in NC(CF)CCl 354.7, N-H in CNC (dimethylamine) 392.6
ΔH = 764.9 - 747.3 = 17.6 kJ/mol